## Geometry, calculated (isolated molecules, Å, at the energy minimum)

### C[C@@H]1OCNC[C@H]2CCCN[C@H]21, C9H18N2O

30
C9H18N2O
C -1.7696 1.2683 -2.0610
C -0.5480 0.5463 -1.5293
O -0.4383 -0.6712 -2.2471
C 0.9020 -1.1412 -2.3923
N 1.4334 -1.8897 -1.2982
C 1.3883 -1.2052 -0.0113
C -0.0300 -0.9437 0.5179
C -0.0970 -0.9490 2.0481
C 0.5457 0.2915 2.6574
C -0.0886 1.5357 2.0611
N 0.0695 1.4950 0.6123
C -0.6293 0.3657 -0.0015
H -2.6472 0.6338 -1.9431
H -1.6483 1.5012 -3.1166
H -1.9415 2.1971 -1.5149
H 0.3492 1.1463 -1.7267
H 0.8920 -1.7763 -3.2745
H 1.5505 -0.2781 -2.5693
H 0.9539 -2.7777 -1.2295
H 1.9338 -0.2640 -0.1044
H 1.9334 -1.8206 0.7071
H -0.6633 -1.7554 0.1513
H 0.3716 -1.8571 2.4325
H -1.1479 -0.9811 2.3513
H 1.6173 0.3063 2.4482
H 0.4198 0.2910 3.7409
H 0.3970 2.4365 2.4355
H -1.1481 1.5746 2.3599
H -0.2664 2.3595 0.2068
H -1.6937 0.3616 0.2896

Rotational constants (GHz): 1.376, 0.834, 0.593

### C[C@@H]1Oc2ccccc2[C@@H](/C=C(\C[C@H](O)NO)c2cnco2)O1, C16H18N2O5

41
C16H18N2O5
C 0.1680 -3.4292 -1.5401
C 0.8673 -2.2391 -0.9543
O 2.1082 -2.6732 -0.4293
C 2.7621 -1.6920 0.2594
C 4.1310 -1.8446 0.4659
C 4.8311 -0.8652 1.1512
C 4.1734 0.2684 1.6285
C 2.8086 0.4031 1.4268
C 2.0848 -0.5792 0.7503
C 0.5921 -0.4690 0.5823
C 0.1928 0.6863 -0.2890
C -0.8573 1.4970 -0.0687
C -1.7958 1.4071 1.1050
C -3.0417 0.5827 0.8093
O -4.0326 0.9753 1.7221
N -2.7294 -0.8220 0.9964
O -3.8810 -1.5436 0.5106
C -1.1874 2.5396 -1.0253
C -2.1748 3.4715 -1.0917
N -2.0300 4.2199 -2.2530
C -0.9872 3.7145 -2.8161
O -0.4130 2.6916 -2.1470
O 0.0636 -1.7015 0.0603
H 0.7997 -3.8929 -2.2935
H -0.7691 -3.1181 -1.9954
H -0.0364 -4.1480 -0.7501
H 1.0763 -1.4675 -1.7056
H 4.6204 -2.7263 0.0779
H 5.8943 -0.9798 1.3068
H 4.7219 1.0346 2.1563
H 2.2863 1.2744 1.8021
H 0.1296 -0.3824 1.5643
H 0.7890 0.8477 -1.1789
H -2.1351 2.4043 1.3805
H -1.3101 0.9830 1.9817
H -3.3945 0.7622 -0.2149
H -4.7839 0.3947 1.5730
H -1.9843 -1.0884 0.3550
H -4.0557 -2.1565 1.2281
H -2.9767 3.6533 -0.3992
H -0.5243 4.0072 -3.7414

Rotational constants (GHz): 0.332, 0.171, 0.140